Bond strengths of CCOC(C)=N (calculated, isolated molecules, 298.15 K, ±1.8 kJ/mol):

bond  radicals formed                        bond dissociation enthalpy (kJ/mol)
C-O   [CH2]C (ethyl radical) + CC(=N)[O]     335.5
C-C   [CH3] (methyl radical) + [CH2]OC(C)=N  376.3
C-C   CCO[C]=N + [CH3] (methyl radical)      397.0
C-H   [CH2]C(=N)OCC + [H] (hydrogen atom)    402.5
C-H   C[CH]OC(C)=N + [H] (hydrogen atom)     408.8
N-H   CCOC(C)=[N] + [H] (hydrogen atom)      409.8
C-O   CC[O] + C[C]=N                         410.5
C-H   [CH2]COC(C)=N + [H] (hydrogen atom)    429.0